# Conformers of FC(F)[C@@H](Cl)CCCCl (computed, isolated molecules, atoms numbered as in the SMILES, hydrogens last, ±0.4 kJ/mol)

| conformer | shape | ΔE (kJ/mol) |
| --- | --- | --- |
| 1 | F1-C2-C4-Cl5 172°; C2-C4-C6-C7 -179°; C4-C6-C7-C8 -51°; C6-C7-C8-Cl9 -56° | 0.00 |
| 2 | F1-C2-C4-Cl5 171°; C2-C4-C6-C7 175°; C4-C6-C7-C8 -178°; C6-C7-C8-Cl9 66° | 0.90 |
| 3 | F1-C2-C4-Cl5 -71°; C2-C4-C6-C7 172°; C4-C6-C7-C8 -177°; C6-C7-C8-Cl9 179° | 3.28 |
| 4 | F1-C2-C4-Cl5 -176°; C2-C4-C6-C7 -58°; C4-C6-C7-C8 -174°; C6-C7-C8-Cl9 -64° | 4.35 |
| 5 | F1-C2-C4-Cl5 -61°; C2-C4-C6-C7 173°; C4-C6-C7-C8 -179°; C6-C7-C8-Cl9 65° | 4.93 |